Computed bond dissociation enthalpy by substituent (isolated molecules, 298.15 K, ±0.6 kcal/mol):

substituent	molecule	product	bond dissociation enthalpy (kcal/mol)
allyl	C=CCC(C=C)OC(=O)CSC	C=CCC(C=C)OC(=O)[CH]SC + [H]	86.3
H	C=CCOC(=O)CSC	C=CCOC(=O)[CH]SC + [H]	86.6
4-methylphenyl	C=CC(OC(=O)CSC)c1ccc(C)cc1	C=CC(OC(=O)[CH]SC)c1ccc(C)cc1 + [H]	86.7
methylthio	C=CC(OC(=O)CSC)SC	C=CC(OC(=O)[CH]SC)SC + [H]	87.9
carbamoyl	C=CC(OC(=O)CSC)C(N)=O	C=CC(OC(=O)[CH]SC)C(N)=O + [H]	88.8
ethyl	C=CC(CC)OC(=O)CSC	C=CC(CC)OC(=O)[CH]SC + [H]	89.7

substituent	molecule	product	bond dissociation enthalpy (kcal/mol)
methyl	Cc1ccc(N=[N+]=[N-])cc1	Cc1c[c]c(N=[N+]=[N-])cc1 + [H]	113.6
cyclopropyl	[N-]=[N+]=Nc1ccc(C2CC2)cc1	[N-]=[N+]=Nc1[c]cc(C2CC2)cc1 + [H]	113.6
methylthio	CSc1ccc(N=[N+]=[N-])cc1	CSc1c[c]c(N=[N+]=[N-])cc1 + [H]	113.7
formyl	[N-]=[N+]=Nc1ccc(C=O)cc1	[N-]=[N+]=Nc1[c]cc(C=O)cc1 + [H]	113.7
H	phenyl azide, [N-]=[N+]=Nc1ccccc1	[N-]=[N+]=Nc1[c]cccc1 + [H]	113.7
bromo	[N-]=[N+]=Nc1ccc(Br)cc1	[N-]=[N+]=Nc1[c]cc(Br)cc1 + [H]	113.9
chloro	[N-]=[N+]=Nc1ccc(Cl)cc1	[N-]=[N+]=Nc1[c]cc(Cl)cc1 + [H]	114.0
acetamido	CC(=O)Nc1ccc(N=[N+]=[N-])cc1	CC(=O)Nc1c[c]c(N=[N+]=[N-])cc1 + [H]	115.1

substituent	molecule	product	bond dissociation enthalpy (kcal/mol)
hydroxy	CS(=O)(=O)C(CO)CO	[CH2]C(CO)S(C)(=O)=O + [OH]	94.4
bromo	CS(=O)(=O)C(CO)CBr	[CH2]C(CBr)S(C)(=O)=O + [OH]	94.8
propargyl	C#CCCC(CO)S(C)(=O)=O	C#CCCC([CH2])S(C)(=O)=O + [OH]	94.9
H	CC(CO)S(C)(=O)=O	[CH2]C(C)S(C)(=O)=O + [OH]	95.0
dimethylphosphino	CP(C)CC(CO)S(C)(=O)=O	[CH2]C(CP(C)C)S(C)(=O)=O + [OH]	95.0
allyl	C=CCCC(CO)S(C)(=O)=O	[CH2]C(CCC=C)S(C)(=O)=O + [OH]	95.2
4-chlorophenyl	CS(=O)(=O)C(CO)Cc1ccc(Cl)cc1	[CH2]C(Cc1ccc(Cl)cc1)S(C)(=O)=O + [OH]	96.0
methoxymethyl	COCCC(CO)S(C)(=O)=O	[CH2]C(CCOC)S(C)(=O)=O + [OH]	96.6